Computed conformers of NC[C@@H]1C[C@H](C(=O)O)CO1 (isolated molecules, atoms numbered as in the SMILES, hydrogens last, ±0.004 eV)

conformer,shape,energy above the lowest (eV)
1,H11-N1-C2-C3 81°; N1-C2-C3-C4 63°; C4-C5-C6-O7 147°; C5-C6-O8-H19 0°; hydrogen bond O8-H···N1 1.82 Å,0.000
2,H11-N1-C2-C3 -178°; N1-C2-C3-C4 59°; C4-C5-C6-O7 -98°; C5-C6-O8-H19 -178°,0.113
3,H11-N1-C2-C3 -51°; N1-C2-C3-C4 177°; C4-C5-C6-O7 -38°; C5-C6-O8-H19 178°,0.120
4,H11-N1-C2-C3 68°; N1-C2-C3-C4 62°; C4-C5-C6-O7 -6°; C5-C6-O8-H19 179°,0.121
5,H11-N1-C2-C3 -178°; N1-C2-C3-C4 -179°; C4-C5-C6-O7 -13°; C5-C6-O8-H19 177°,0.130